Bond dissociation enthalpies, computed (gas phase, 298.15 K, ±2 kJ/mol)

CC1(C(=O)Nc2ccc3cccnc3c2)CCCC1O

| bond | radicals formed | bond dissociation enthalpy (kJ/mol) |
| --- | --- | --- |
| C-C | methyl radical ([CH3]) + O=C(Nc1ccc2cccnc2c1)[C]1CCCC1O | 334 |
| C-N | CC1([C]=O)CCCC1O + [NH]c1ccc2cccnc2c1 | 351 |
| C-C | C[C]1CCCC1O + O=[C]Nc1ccc2cccnc2c1 | 356 |
| C-H | CC1(C(=O)Nc2ccc3cccnc3c2)CCC[C]1O + hydrogen atom ([H]) | 386 |
| C-O | CC1(C(=O)Nc2ccc3cccnc3c2)[CH]CCC1 + hydroxyl radical ([OH]) | 394 |
| N-H | CC1(C(=O)[N]c2ccc3cccnc3c2)CCCC1O + hydrogen atom ([H]) | 400 |
| C-H | CC1(C(=O)Nc2ccc3cccnc3c2)C[CH]CC1O + hydrogen atom ([H]) | 403 |
| C-H | CC1(C(=O)Nc2ccc3cccnc3c2)[CH]CCC1O + hydrogen atom ([H]) | 405 |
| C-H | CC1(C(=O)Nc2ccc3cccnc3c2)CC[CH]C1O + hydrogen atom ([H]) | 409 |
| C-H | [CH2]C1(C(=O)Nc2ccc3cccnc3c2)CCCC1O + hydrogen atom ([H]) | 424 |
| O-H | CC1(C(=O)Nc2ccc3cccnc3c2)CCCC1[O] + hydrogen atom ([H]) | 440 |
| C-H | CC1(C(=O)Nc2ccc3cc[c]nc3c2)CCCC1O + hydrogen atom ([H]) | 444 |
| C-N | CC1(C([NH])=O)CCCC1O + [c]1ccc2cccnc2c1 | 465 |
| C-H | CC1(C(=O)Nc2ccc3[c]ccnc3c2)CCCC1O + hydrogen atom ([H]) | 469 |
| C-H | CC1(C(=O)Nc2c[c]c3cccnc3c2)CCCC1O + hydrogen atom ([H]) | 472 |
| C-H | CC1(C(=O)Nc2[c]cc3cccnc3c2)CCCC1O + hydrogen atom ([H]) | 474 |
| C-H | CC1(C(=O)Nc2ccc3c[c]cnc3c2)CCCC1O + hydrogen atom ([H]) | 475 |
| C-H | CC1(C(=O)Nc2[c]c3ncccc3cc2)CCCC1O + hydrogen atom ([H]) | 483 |

COC(=O)C1CCC2CCCC21

| bond | radicals formed | bond dissociation enthalpy (kJ/mol) |
| --- | --- | --- |
| C-O | methyl radical ([CH3]) + [O]C(=O)C1CCC2CCCC21 | 365 |
| C-H | COC(=O)[C]1CCC2CCCC12 + hydrogen atom ([H]) | 379 |
| C-C | CO[C]=O + [CH]1CCC2CCCC12 | 387 |
| C-H | COC(=O)C1CC[C]2CCCC21 + hydrogen atom ([H]) | 409 |
| C-H | COC(=O)C1CCC2CCC[C]21 + hydrogen atom ([H]) | 409 |
| C-H | COC(=O)C1CCC2[CH]CCC21 + hydrogen atom ([H]) | 411 |
| C-H | COC(=O)C1CCC2CC[CH]C21 + hydrogen atom ([H]) | 412 |
| C-H | [CH2]OC(=O)C1CCC2CCCC21 + hydrogen atom ([H]) | 416 |
| C-H | COC(=O)C1C[CH]C2CCCC21 + hydrogen atom ([H]) | 417 |
| C-H | COC(=O)C1CCC2C[CH]CC21 + hydrogen atom ([H]) | 417 |
| C-H | COC(=O)C1[CH]CC2CCCC21 + hydrogen atom ([H]) | 419 |
| C-O | methoxy radical (C[O]) + O=[C]C1CCC2CCCC12 | 419 |

C=CC(OC#N)C(C)C

| bond | radicals formed | bond dissociation enthalpy (kJ/mol) |
| --- | --- | --- |
| C-O | C=C[CH]C(C)C + N#C[O] | 231 |
| C-C | C=C[CH]OC#N + isopropyl radical (C[CH]C) | 322 |
| C-H | C=C[C](OC#N)C(C)C + hydrogen atom ([H]) | 360 |
| C-C | C=CC([CH]C)OC#N + methyl radical ([CH3]) | 372 |
| C-H | C=CC(OC#N)[C](C)C + hydrogen atom ([H]) | 408 |
| C-H | [CH2]C(C)C(C=C)OC#N + hydrogen atom ([H]) | 428 |
| C-C | vinyl radical ([CH]=C) + CC(C)[CH]OC#N | 428 |
| C-H | C=[C]C(OC#N)C(C)C + hydrogen atom ([H]) | 461 |
| C-O | C=CC([O])C(C)C + [C]#N | 466 |
| C-H | [CH]=CC(OC#N)C(C)C + hydrogen atom ([H]) | 469 |

C#CCC=C=CCC1CC1

| bond | radicals formed | bond dissociation enthalpy (kJ/mol) |
| --- | --- | --- |
| C-C | C#C[CH2] + [CH]=C=CCC1CC1 | 281 |
| C-C | [CH]=C=CCC#C + [CH2]C1CC1 | 321 |
| C-H | C#C[CH]C=C=CCC1CC1 + hydrogen atom ([H]) | 331 |
| C-H | C#CCC=C=C[CH]C1CC1 + hydrogen atom ([H]) | 355 |
| C-C | C#CCC=C=C[CH2] + [CH]1CC1 | 359 |
| C-H | C#CCC=C=[C]CC1CC1 + hydrogen atom ([H]) | 368 |
| C-H | C#CC[C]=C=CCC1CC1 + hydrogen atom ([H]) | 377 |
| C-H | C#CCC=C=CC[C]1CC1 + hydrogen atom ([H]) | 447 |
| C-H | C#CCC=C=CCC1[CH]C1 + hydrogen atom ([H]) | 455 |
| C-C | [C]#C + [CH2]C=C=CCC1CC1 | 466 |
| C-H | [C]#CCC=C=CCC1CC1 + hydrogen atom ([H]) | 557 |

O=CCC#CCBr

| bond | radicals formed | bond dissociation enthalpy (kJ/mol) |
| --- | --- | --- |
| C-Br | [CH2]C#CCC=O + bromine atom ([Br]) | 238 |
| C-C | formyl radical ([CH]=O) + [CH2]C#CCBr | 294 |
| C-H | O=C[CH]C#CCBr + hydrogen atom ([H]) | 346 |
| C-H | O=CCC#C[CH]Br + hydrogen atom ([H]) | 369 |
| C-H | O=[C]CC#CCBr + hydrogen atom ([H]) | 377 |
| C-C | [CH2]C=O + [C]#CCBr | 491 |
| C-C | [C]#CCC=O + [CH2]Br | 511 |

CC(CC1CC1)C(N)=O

| bond | radicals formed | bond dissociation enthalpy (kJ/mol) |
| --- | --- | --- |
| C-C | C[CH]C(N)=O + [CH2]C1CC1 | 336 |
| C-C | methyl radical ([CH3]) + NC(=O)[CH]CC1CC1 | 350 |
| C-C | C[CH]CC1CC1 + N[C]=O | 361 |
| C-H | C[C](CC1CC1)C(N)=O + hydrogen atom ([H]) | 384 |
| C-H | CC([CH]C1CC1)C(N)=O + hydrogen atom ([H]) | 405 |
| C-N | CC([C]=O)CC1CC1 + amino radical ([NH2]) | 412 |
| C-C | [CH2]C(C)C(N)=O + [CH]1CC1 | 417 |
| C-H | [CH2]C(CC1CC1)C(N)=O + hydrogen atom ([H]) | 427 |
| C-H | CC(C[C]1CC1)C(N)=O + hydrogen atom ([H]) | 442 |
| C-H | CC(CC1[CH]C1)C(N)=O + hydrogen atom ([H]) | 455 |
| N-H | CC(CC1CC1)C([NH])=O + hydrogen atom ([H]) | 469 |

Oc1cnc(C(F)(F)F)nc1

| bond | radicals formed | bond dissociation enthalpy (kJ/mol) |
| --- | --- | --- |
| O-H | [O]c1cnc(C(F)(F)F)nc1 + hydrogen atom ([H]) | 384 |
| C-C | Oc1cn[c]nc1 + F[C](F)F | 439 |
| C-H | Oc1[c]nc(C(F)(F)F)nc1 + hydrogen atom ([H]) | 446 |
| C-O | hydroxyl radical ([OH]) + FC(F)(F)c1nc[c]cn1 | 470 |
| C-F | Oc1cnc([C](F)F)nc1 + fluorine atom ([F]) | 495 |

NCC(=O)C=CCO

| bond | radicals formed | bond dissociation enthalpy (kJ/mol) |
| --- | --- | --- |
| C-H | N[CH]C(=O)C=CCO + hydrogen atom ([H]) | 309 |
| C-H | NCC(=O)C=C[CH]O + hydrogen atom ([H]) | 318 |
| C-O | [CH2]C=CC(=O)CN + hydroxyl radical ([OH]) | 320 |
| C-C | [CH2]N + O=[C]C=CCO | 323 |
| C-N | amino radical ([NH2]) + [CH2]C(=O)C=CCO | 338 |
| C-C | NC[C]=O + [CH]=CCO | 403 |
| C-C | [CH]=CC(=O)CN + [CH2]O | 409 |
| N-H | [NH]CC(=O)C=CCO + hydrogen atom ([H]) | 420 |
| O-H | NCC(=O)C=CC[O] + hydrogen atom ([H]) | 441 |
| C-H | NCC(=O)C=[C]CO + hydrogen atom ([H]) | 445 |
| C-H | NCC(=O)[C]=CCO + hydrogen atom ([H]) | 458 |